Computed tautomeric equilibria (gas phase, 298.15 K, ±1.2 kJ/mol):

{"tautomer_a": "C=C(S)OCCl", "tautomer_b": "CC(=S)OCCl", "delta_h_a_to_b_kj_per_mol": -56.4, "delta_g_a_to_b_kj_per_mol": -57.0}